Calculated positions (Å), relaxed molecules. Atoms in the order of the SMILES, hydrogens last

## CS(=O)(=O)C/C(O)=C\OC(F)(F)F

C1: at (1.885, -0.481, 0.878)
S2: at (0.904, 0.596, 1.866)
O3: at (0.809, 0.061, 3.188)
O4: at (1.387, 1.942, 1.674)
C5: at (-0.714, 0.537, 1.119)
C6: at (-0.730, 1.137, -0.251)
O7: at (-0.401, 2.446, -0.370)
C8: at (-1.114, 0.471, -1.339)
O9: at (-1.630, -0.819, -1.212)
C10: at (-1.008, -1.755, -1.953)
F11: at (-0.983, -1.449, -3.248)
F12: at (-1.651, -2.894, -1.796)
F13: at (0.263, -1.933, -1.570)
H14: at (2.894, -0.405, 1.276)
H15: at (1.509, -1.495, 0.977)
H16: at (1.855, -0.148, -0.156)
H17: at (-1.329, 1.121, 1.807)
H18: at (-1.054, -0.496, 1.117)
H19: at (0.257, 2.653, 0.313)
H20: at (-1.148, 0.912, -2.323)

## CC#Cc1cc(CC)n[nH]1

C1: at (4.725, 0.170, -0.396)
C2: at (3.268, 0.228, -0.392)
C3: at (2.060, 0.271, -0.386)
C4: at (0.645, 0.340, -0.385)
C5: at (-0.330, -0.609, -0.140)
C6: at (-1.555, 0.072, -0.296)
C7: at (-2.939, -0.455, -0.113)
C8: at (-3.277, -0.690, 1.358)
N9: at (-1.356, 1.350, -0.612)
N10: at (-0.022, 1.489, -0.659)
H11: at (5.139, 0.854, 0.343)
H12: at (5.117, 0.442, -1.373)
H13: at (5.066, -0.835, -0.158)
H14: at (-0.165, -1.641, 0.113)
H15: at (-3.049, -1.388, -0.668)
H16: at (-3.632, 0.264, -0.547)
H17: at (-3.181, 0.236, 1.923)
H18: at (-2.602, -1.423, 1.799)
H19: at (-4.297, -1.057, 1.470)
H20: at (0.382, 2.380, -0.884)

## O=[N+]([O-])c1ccc(CC[C@H](Br)C2CC2)cc1

O1: at (0.229, 3.413, 3.884)
N2: at (-0.220, 2.276, 3.903)
O3: at (-0.318, 1.583, 4.906)
C4: at (-0.670, 1.699, 2.632)
C5: at (-1.208, 0.421, 2.629)
C6: at (-1.624, -0.117, 1.421)
C7: at (-1.508, 0.606, 0.230)
C8: at (-1.911, -0.019, -1.077)
C9: at (-0.890, -1.053, -1.558)
C10: at (0.519, -0.520, -1.739)
Br11: at (0.533, 0.866, -3.141)
C12: at (1.501, -1.588, -2.092)
C13: at (2.954, -1.374, -1.807)
C14: at (2.160, -2.322, -0.952)
C15: at (-0.965, 1.890, 0.273)
C16: at (-0.544, 2.448, 1.473)
H17: at (-1.293, -0.124, 3.556)
H18: at (-2.050, -1.112, 1.402)
H19: at (-2.030, 0.755, -1.834)
H20: at (-2.876, -0.515, -0.962)
H21: at (-1.229, -1.496, -2.496)
H22: at (-0.821, -1.861, -0.823)
H23: at (0.852, 0.014, -0.851)
H24: at (1.250, -2.169, -2.970)
H25: at (3.234, -0.424, -1.377)
H26: at (3.669, -1.791, -2.497)
H27: at (2.330, -3.382, -1.063)
H28: at (1.912, -2.002, 0.050)
H29: at (-0.865, 2.456, -0.643)
H30: at (-0.121, 3.440, 1.522)

## CC(=O)OCC(=O)CC1CC1

C1: at (-3.531, -0.216, -2.517)
C2: at (-2.104, -0.467, -2.141)
O3: at (-1.596, -1.542, -1.959)
O4: at (-1.423, 0.696, -2.024)
C5: at (-0.104, 0.533, -1.536)
C6: at (-0.087, 0.126, -0.071)
O7: at (-1.081, 0.176, 0.609)
C8: at (1.256, -0.337, 0.442)
C9: at (1.344, -0.356, 1.940)
C10: at (2.692, -0.263, 2.593)
C11: at (1.736, 0.900, 2.658)
H12: at (-4.028, -1.163, -2.697)
H13: at (-4.019, 0.313, -1.701)
H14: at (-3.579, 0.414, -3.402)
H15: at (0.378, 1.505, -1.636)
H16: at (0.445, -0.200, -2.126)
H17: at (1.417, -1.335, 0.021)
H18: at (2.040, 0.299, 0.018)
H19: at (0.604, -0.972, 2.428)
H20: at (2.862, -0.831, 3.494)
H21: at (3.553, -0.166, 1.948)
H22: at (1.965, 1.768, 2.056)
H23: at (1.259, 1.116, 3.601)

## CC[C@H]1CC[C@@H]([S@](C)=O)C1

C1: at (-0.933, -2.237, -2.005)
C2: at (-0.087, -2.217, -0.739)
C3: at (-0.489, -1.122, 0.235)
C4: at (0.353, -1.078, 1.509)
C5: at (-0.004, 0.271, 2.127)
C6: at (-0.204, 1.210, 0.915)
S7: at (1.219, 2.333, 0.815)
C8: at (0.679, 3.267, -0.622)
O9: at (2.384, 1.522, 0.376)
C10: at (-0.318, 0.298, -0.318)
H11: at (-0.645, -3.057, -2.661)
H12: at (-1.991, -2.356, -1.763)
H13: at (-0.823, -1.309, -2.566)
H14: at (0.966, -2.078, -0.999)
H15: at (-0.159, -3.184, -0.235)
H16: at (-1.540, -1.266, 0.518)
H17: at (1.410, -1.089, 1.236)
H18: at (0.158, -1.915, 2.178)
H19: at (-0.939, 0.197, 2.681)
H20: at (0.757, 0.642, 2.815)
H21: at (-1.069, 1.862, 1.050)
H22: at (1.472, 3.977, -0.844)
H23: at (0.541, 2.589, -1.462)
H24: at (-0.241, 3.797, -0.383)
H25: at (-1.123, 0.605, -0.984)
H26: at (0.624, 0.333, -0.875)

## O=C(CCl)NCO

O1: at (-0.230, 0.889, 1.340)
C2: at (-0.148, 0.682, 0.139)
C3: at (-0.072, 1.879, -0.789)
Cl4: at (0.080, 1.496, -2.522)
N5: at (-0.129, -0.552, -0.392)
C6: at (-0.146, -1.688, 0.508)
O7: at (1.004, -1.769, 1.301)
H8: at (-0.973, 2.468, -0.655)
H9: at (0.789, 2.474, -0.504)
H10: at (0.088, -0.663, -1.366)
H11: at (-0.191, -2.591, -0.091)
H12: at (-1.039, -1.606, 1.126)
H13: at (0.965, -1.020, 1.905)